# Effects of one substituent, computed (gas phase, 298.15 K, from a machine-learned potential, ±2 kJ/mol)

## Bond dissociation enthalpy

{"substituent": "fluoro", "molecule": "CC(C)(C)CNC(=O)C(N)F", "product": "CC(C)(C)CNC(=O)C([NH])F + [H]", "bond_dissociation_enthalpy_kj_per_mol": 424.7}
{"substituent": "formyl", "molecule": "CC(C)(C)CNC(=O)C(N)C=O", "product": "CC(C)(C)CNC(=O)C([NH])C=O + [H]", "bond_dissociation_enthalpy_kj_per_mol": 426.9}
{"substituent": "benzyl", "molecule": "CC(C)(C)CNC(=O)C(N)Cc1ccccc1", "product": "CC(C)(C)CNC(=O)C([NH])Cc1ccccc1 + [H]", "bond_dissociation_enthalpy_kj_per_mol": 424.3}
{"substituent": "hydroxymethyl", "molecule": "CC(C)(C)CNC(=O)C(N)CO", "product": "CC(C)(C)CNC(=O)C([NH])CO + [H]", "bond_dissociation_enthalpy_kj_per_mol": 422.9}
{"substituent": "cyano", "molecule": "CC(C)(C)CNC(=O)C(N)C#N", "product": "CC(C)(C)CNC(=O)C([NH])C#N + [H]", "bond_dissociation_enthalpy_kj_per_mol": 428.1}

## Deprotonation enthalpy

{"substituent": "trifluoromethyl", "molecule": "CC(=O)OCC(C)OC(=O)CC(F)(F)F", "product": "CC(=O)OCC(C)OC(=O)[CH-]C(F)(F)F", "deprotonation_enthalpy_kj_per_mol": 1450.9}
{"substituent": "phenoxy", "molecule": "CC(=O)OCC(C)OC(=O)COc1ccccc1", "product": "CC(=O)OCC(C)OC(=O)[CH-]Oc1ccccc1", "deprotonation_enthalpy_kj_per_mol": 1505.0}
{"substituent": "phenyl", "molecule": "CC(=O)OCC(C)OC(=O)Cc1ccccc1", "product": "CC(=O)OCC(C)OC(=O)[CH-]c1ccccc1", "deprotonation_enthalpy_kj_per_mol": 1457.6}
{"substituent": "tert-butyl", "molecule": "CC(=O)OCC(C)OC(=O)CC(C)(C)C", "product": "CC(=O)OCC(C)OC(=O)[CH-]C(C)(C)C", "deprotonation_enthalpy_kj_per_mol": 1533.0}
{"substituent": "H", "molecule": "CC(=O)OCC(C)OC(C)=O", "product": "[CH2-]C(=O)OC(C)COC(C)=O", "deprotonation_enthalpy_kj_per_mol": 1545.3}